**Isomers of C13H20N4O3 (calculated, isolated molecules, 298.15 K, from a machine-learned potential, ±0.3 kcal/mol)**

| isomer | relative enthalpy (kcal/mol) |
| --- | --- |
| CO[C@]1([C@@H](C)n2cnnc2C(N)=O)C[C@H](C)[C@H]1C(C)=O | 0.0 |
| CO[C@]1([C@H](C)n2cnnc2C(N)=O)C[C@H](C)[C@H]1C(C)=O | 0.5 |
| CO[C@]1([C@H](C)n2cnnc2C(N)=O)C[C@@H](C)[C@@H]1C(C)=O | 1.1 |
| CO[C@]1([C@H](C)n2cnnc2C(N)=O)C[C@H](C)[C@@H]1C(C)=O | 5.8 |